Computed positions (Å) and forces (eV/Å, ±0.009), distorted molecules. Atoms in the order of the SMILES, hydrogens last

C#CC[C@H](C=C)C[C@H](C=C)SC

Energy above the relaxed shape: 0.541 eV

28
positions, forces
C -3.473 -0.776 -1.365 0.032 -0.018 0.009
C -2.415 -1.333 -1.209 -0.030 0.009 -0.011
C -1.121 -1.982 -1.005 -0.012 0.037 -0.001
C -0.308 -1.358 0.149 0.010 0.017 -0.016
C -0.980 -1.652 1.461 -0.009 0.027 0.007
C -1.611 -0.780 2.246 -0.002 -0.013 0.003
C -0.051 0.120 -0.116 -0.014 -0.006 0.004
C 1.003 0.743 0.794 0.063 0.084 -0.354
C 1.136 2.229 0.659 0.032 0.032 0.037
C 0.582 2.980 -0.293 -0.025 -0.029 -0.032
S 2.657 -0.017 0.612 0.592 -0.217 -0.041
C 3.148 0.350 -1.122 -8.920 2.275 0.527
H -4.411 -0.298 -1.503 0.001 0.001 -0.003
H -1.281 -3.042 -0.807 -0.002 -0.024 0.006
H -0.540 -1.912 -1.926 0.005 -0.009 0.000
H 0.656 -1.873 0.150 0.006 0.005 0.001
H -0.964 -2.695 1.758 -0.005 -0.014 0.005
H -1.674 0.273 2.008 0.004 -0.006 0.000
H -2.091 -1.105 3.158 0.007 0.007 -0.008
H 0.254 0.242 -1.158 0.005 -0.002 -0.005
H -0.984 0.679 -0.011 -0.003 -0.006 -0.003
H 0.767 0.508 1.833 0.084 -0.050 0.004
H 1.776 2.697 1.399 -0.013 -0.014 -0.015
H -0.057 2.561 -1.057 0.002 0.010 0.003
H 0.751 4.046 -0.320 0.007 0.029 -0.002
H 2.867 1.439 -1.296 0.848 -1.181 0.129
H 2.423 -0.214 -1.795 1.319 0.421 0.631
H 4.072 0.138 -1.260 6.017 -1.365 -0.877

CN(C)[C@H](CCN)N=O

Energy above the relaxed shape: 0.414 eV

22
positions, forces
C -0.688 1.956 -1.082 -1.558 0.277 2.290
N 0.009 0.906 -0.357 -0.631 -0.836 -0.093
C 1.437 0.926 -0.697 -1.077 -1.869 -1.419
C -0.681 -0.403 -0.538 0.655 2.188 -0.593
C -0.047 -1.524 0.221 -0.886 -0.703 0.576
C -0.130 -1.331 1.742 0.476 -2.345 -0.552
N 0.822 -0.386 2.188 0.966 0.576 1.650
N -0.610 -0.740 -2.032 -1.696 -0.812 0.744
O -1.629 -1.341 -2.358 1.050 0.503 -0.179
H -0.655 1.890 -2.125 0.270 -0.211 -1.803
H -0.286 2.901 -0.753 0.228 0.391 -0.107
H -1.778 1.986 -0.784 1.066 -0.228 -0.237
H 1.620 0.682 -1.769 -0.165 0.095 0.444
H 1.958 0.186 -0.115 0.309 0.083 0.389
H 1.782 1.897 -0.551 0.762 1.525 0.574
H -1.762 -0.253 -0.258 1.044 -0.296 -0.358
H 0.964 -1.731 -0.075 0.499 0.077 -0.218
H -0.652 -2.387 -0.068 0.103 -0.242 0.193
H 0.067 -2.320 2.254 0.011 0.920 -0.659
H -1.136 -1.118 1.985 -1.412 0.507 0.317
H 0.816 -0.348 3.221 0.077 0.142 -0.951
H 0.601 0.527 1.827 -0.091 0.257 -0.006

CCCC(=O)C(=O)CO

Energy above the relaxed shape: 4.426 eV

19
positions, forces
C 3.254 -0.299 0.951 0.252 -11.535 -10.903
C 1.795 -0.907 0.598 2.063 1.815 4.650
C 0.899 0.101 0.048 -4.138 0.979 1.756
C -0.616 -0.412 -0.077 3.486 1.170 -1.390
O -0.854 -1.590 0.009 -1.010 0.570 0.218
C -1.658 0.650 -0.587 5.619 7.540 0.485
O -1.521 1.984 -0.833 0.888 -6.383 1.280
C -2.875 0.174 -0.750 -10.558 -4.151 0.159
O -3.903 1.100 -1.207 2.700 0.629 -0.230
H 4.010 -1.155 1.079 -1.207 1.655 1.000
H 3.520 -0.064 -0.164 0.153 0.420 1.851
H 3.179 0.469 1.410 -0.249 9.142 6.413
H 1.847 -1.782 0.090 0.384 -2.204 -2.271
H 1.447 -1.277 1.559 -0.601 0.178 0.292
H 0.741 1.099 0.532 0.594 -0.901 0.801
H 1.222 0.502 -0.833 0.647 0.430 -3.102
H -3.380 -0.239 0.367 1.842 0.697 -2.989
H -2.961 -0.680 -1.507 0.550 0.545 1.446
H -3.289 1.827 -1.532 -1.412 -0.594 0.531

FC(F)(F)O/C=C\C=C/Oc1ccccc1

Energy above the relaxed shape: 2.101 eV

25
positions, forces
F 4.301 -3.392 -2.916 -0.608 -0.087 -1.527
C 3.006 -3.277 -3.259 -0.939 -1.983 2.269
F 2.685 -3.026 -4.466 1.172 0.285 -3.535
F 2.404 -4.469 -3.015 0.524 -0.506 0.247
O 2.527 -2.353 -2.505 -2.198 3.789 3.875
C 1.099 -2.017 -2.436 3.003 -5.710 -5.801
C 0.547 -1.198 -1.664 0.713 4.617 4.794
C 1.339 -0.389 -0.604 -0.022 -3.314 -3.002
C 0.799 0.468 0.184 -3.957 0.633 -1.364
O -0.541 0.838 -0.048 0.593 0.368 2.006
C -1.196 1.363 1.105 2.573 -2.538 0.772
C -0.835 0.906 2.467 -4.211 4.452 -3.769
C -1.600 1.559 3.447 1.736 -2.168 1.704
C -2.611 2.468 3.198 0.776 -0.490 -0.651
C -2.864 2.792 1.847 -3.701 3.044 3.518
C -2.179 2.265 0.838 0.315 -0.069 -2.008
H 0.586 -2.609 -3.244 0.298 0.856 1.114
H -0.486 -0.980 -1.778 -0.626 -0.036 0.015
H 2.386 -0.571 -0.483 0.316 -0.273 -0.164
H 1.341 0.992 0.855 1.288 1.778 2.292
H -0.102 0.227 2.584 2.181 -2.123 0.738
H -1.325 1.188 4.484 -0.750 0.946 -1.067
H -3.088 2.859 4.080 -0.484 0.392 -0.349
H -3.716 3.572 1.701 1.694 -1.509 -0.125
H -2.413 2.596 -0.169 0.313 -0.358 0.018

N=CCCC(=O)O

Energy above the relaxed shape: 1.085 eV

14
positions, forces
N 1.568 0.765 -0.806 0.219 0.570 -1.123
C 1.562 0.368 0.382 1.271 -0.202 2.459
C 0.537 -0.589 0.921 -1.945 2.537 0.201
C -0.604 -0.761 -0.125 2.886 -6.911 2.578
C -1.419 0.369 -0.291 0.170 -1.241 -2.372
O -1.455 1.276 0.446 -1.062 2.798 1.439
O -2.050 0.176 -1.458 -3.182 4.084 -0.442
H 2.360 1.380 -1.022 -0.334 -0.248 0.251
H 2.353 0.633 1.173 -0.829 -0.106 -1.186
H 0.090 -0.134 1.874 0.735 -0.617 -1.196
H 1.048 -1.471 1.195 0.269 -1.221 0.163
H -0.087 -1.207 -1.014 -1.039 0.898 0.320
H -1.258 -1.702 0.292 1.138 2.308 -1.033
H -2.661 1.034 -1.543 1.703 -2.649 -0.058

CP(C)c1cccc(/C=C\C#N)c1

Energy above the relaxed shape: 0.615 eV

25
positions, forces
C 0.440 -0.962 2.652 -0.359 -0.507 0.414
P 0.527 0.825 2.313 -0.434 0.169 0.336
C 2.234 0.864 1.732 1.380 1.526 -0.975
C -0.397 0.936 0.720 1.722 -1.190 1.785
C -1.349 1.880 0.623 -2.104 0.812 -3.477
C -2.090 2.026 -0.630 3.184 -2.466 2.367
C -1.825 1.148 -1.647 0.398 -0.691 -0.246
C -0.851 0.118 -1.488 0.639 -0.560 0.101
C -0.620 -0.806 -2.642 -1.653 2.104 -0.794
C 0.037 -1.960 -2.733 0.404 -0.970 -0.289
C 0.708 -2.577 -1.617 -1.823 1.576 -3.160
N 1.234 -3.106 -0.767 1.663 -1.585 2.693
C -0.118 0.020 -0.275 -1.720 0.762 -2.190
H 0.762 -1.590 1.819 0.133 0.035 0.141
H -0.562 -1.281 2.948 -0.116 0.206 -0.217
H 1.039 -1.160 3.545 0.260 -0.011 -0.238
H 2.946 0.749 2.553 -0.250 -0.203 0.095
H 2.482 1.894 1.316 -0.458 -1.146 0.391
H 2.496 0.140 0.950 -0.208 0.024 0.193
H -1.558 2.563 1.388 -0.125 0.729 1.115
H -2.767 2.768 -0.692 -2.223 2.261 -0.413
H -2.372 1.213 -2.585 0.135 -0.007 0.104
H -1.146 -0.415 -3.578 0.863 -0.820 1.222
H 0.052 -2.516 -3.691 0.089 0.448 0.841
H 0.619 -0.729 -0.169 0.604 -0.496 0.201

COc1cccc(/C=C\OC(F)(F)F)c1

Energy above the relaxed shape: 2.404 eV

24
positions, forces
C -1.667 -2.441 -0.898 0.004 0.000 0.000
O -0.733 -2.872 0.075 0.024 -0.055 0.034
C 0.080 -1.926 0.613 -0.169 -0.116 -0.121
C 0.976 -2.383 1.583 -0.057 -0.003 -0.059
C 1.839 -1.487 2.187 -0.042 0.088 -0.054
C 1.820 -0.140 1.836 0.146 0.531 -0.009
C 0.932 0.322 0.864 -1.421 -4.187 -0.320
C 0.759 1.571 0.368 8.745 4.255 7.670
C 0.276 2.455 -0.352 -3.297 2.147 -3.902
O -0.691 1.875 -1.162 -1.658 0.813 -1.892
C -1.246 2.688 -2.080 -0.073 -0.405 0.094
F -0.347 3.166 -2.940 0.055 0.079 -0.061
F -2.142 1.989 -2.749 -0.117 0.013 -0.137
F -1.851 3.739 -1.526 -0.018 0.100 0.020
C 0.052 -0.585 0.251 -0.011 -1.346 0.337
H -2.223 -3.325 -1.189 0.005 0.013 -0.002
H -2.350 -1.698 -0.484 -0.010 0.000 -0.005
H -1.163 -2.022 -1.770 -0.001 -0.003 0.002
H 0.974 -3.432 1.839 0.001 -0.003 0.008
H 2.532 -1.837 2.939 -0.015 0.049 -0.026
H 2.497 0.555 2.313 -0.012 0.064 -0.031
H 1.685 2.336 1.099 -2.376 -1.903 -1.884
H 0.416 3.515 -0.490 0.288 -0.167 0.346
H -0.638 -0.235 -0.496 0.005 0.035 -0.009

C#C[C@H]1C=CCC[C@H]1Oc1ccccc1

Energy above the relaxed shape: 6.920 eV

29
positions, forces
C 3.038 1.061 -0.806 1.767 -0.278 -1.820
C 2.196 0.633 -0.058 -2.499 0.159 2.095
C 1.070 0.426 1.009 1.528 -7.434 -5.400
C 1.444 0.854 2.290 0.034 0.095 0.763
C 0.698 1.867 2.650 2.667 3.464 6.868
C -0.318 2.721 2.039 -0.344 -0.480 -2.868
C -0.382 2.437 0.497 4.645 -6.388 6.425
C -0.321 0.687 0.480 1.697 5.833 0.700
O -0.594 0.421 -0.790 0.183 -0.613 -4.486
C -0.783 -0.877 -1.253 0.959 4.594 -1.204
C -0.972 -1.780 -0.367 -2.020 -9.137 1.042
C -1.259 -3.217 -0.794 0.925 5.230 -6.660
C -1.328 -3.571 -2.273 3.731 20.289 8.888
C -0.982 -2.387 -3.055 -1.104 -3.815 -3.051
C -0.774 -1.111 -2.615 0.266 0.543 -1.037
H 3.825 1.125 -1.587 -1.145 0.158 1.221
H 0.995 -0.851 1.048 0.684 2.849 -0.058
H 2.229 0.292 2.837 -0.752 0.992 -0.219
H 1.085 2.318 3.741 -1.354 -1.109 -2.448
H -1.262 2.512 2.524 -0.434 -0.049 -0.102
H -0.178 3.780 2.091 0.648 0.620 0.878
H -1.224 2.599 0.154 -7.857 2.132 -3.630
H 0.431 2.723 -0.056 1.899 0.903 -1.211
H -1.060 0.251 1.056 -1.348 -0.415 2.068
H -1.061 -1.651 0.656 0.154 0.535 1.636
H -1.396 -3.958 -0.171 -0.716 -3.325 3.571
H -1.439 -4.393 -2.458 -2.205 -15.752 -4.563
H -0.962 -2.653 -4.194 0.089 1.104 2.011
H -0.584 -0.281 -3.322 -0.098 -0.705 0.589